Molecules relaxed and distorted, computed positions (Å). Atoms in the order of the SMILES, hydrogens last

C=CCO/C=C/C(F)(F)F

Relaxed:
atom x y z
C1 -1.92 -1.46 2.55
C2 -0.98 -1.71 1.64
C3 -0.28 -0.63 0.89
O4 -0.44 -0.89 -0.51
C5 0.17 -0.05 -1.35
C6 0.89 1.03 -1.03
C7 1.50 1.87 -2.08
F8 2.84 1.92 -1.97
F9 1.22 1.45 -3.32
F10 1.08 3.15 -1.99
H11 -2.24 -0.45 2.77
H12 -2.39 -2.26 3.11
H13 -0.67 -2.72 1.43
H14 -0.69 0.35 1.13
H15 0.79 -0.62 1.12
H16 0.00 -0.33 -2.38
H17 1.09 1.35 -0.01

0.94 eV higher:
atom x y z
C1 -1.95 -1.43 2.57
C2 -0.99 -1.75 1.65
C3 -0.28 -0.63 0.85
O4 -0.41 -0.90 -0.52
C5 0.16 0.00 -1.44
C6 0.90 1.07 -1.12
C7 1.50 1.86 -2.06
F8 2.79 1.86 -2.02
F9 1.20 1.46 -3.31
F10 1.12 3.11 -2.05
H11 -2.18 -0.40 2.70
H12 -2.38 -2.27 3.09
H13 -0.64 -2.74 1.48
H14 -0.67 0.36 1.12
H15 0.78 -0.62 1.12
H16 0.05 -0.28 -2.48
H17 1.10 1.36 0.03

CC#CC/C(=N/Cc1ccc(Cl)cc1)OC

5.75 eV higher:
atom x y z
C1 -0.73 -0.99 5.23
C2 -0.74 -1.37 3.85
C3 -0.72 -1.71 2.69
C4 -0.54 -2.07 1.25
C5 0.13 -1.23 0.34
N6 -0.22 -0.39 -0.39
C7 0.73 0.51 -1.10
C8 -0.02 1.25 -2.19
C9 -1.21 1.42 -2.06
C10 -1.92 2.26 -3.07
C11 -1.20 3.10 -3.98
Cl12 -2.09 4.04 -5.27
C13 0.08 2.75 -4.07
C14 0.75 1.97 -3.27
O15 1.60 -1.19 0.71
C16 2.28 -2.31 1.47
H17 0.01 -1.39 5.88
H18 -0.66 0.09 5.54
H19 -1.64 -1.35 5.74
H20 -0.43 -3.13 1.17
H21 -1.50 -2.07 0.81
H22 1.60 -0.29 -1.71
H23 1.19 1.01 -0.46
H24 -1.87 0.98 -1.34
H25 -3.16 2.47 -2.98
H26 0.76 3.31 -4.67
H27 1.78 1.79 -3.16
H28 3.30 -2.10 1.49
H29 2.14 -3.24 1.03
H30 1.85 -2.29 2.50

Relaxed:
atom x y z
C1 -0.70 -0.98 5.26
C2 -0.66 -1.38 3.85
C3 -0.63 -1.71 2.69
C4 -0.60 -2.08 1.28
C5 0.31 -1.19 0.47
N6 -0.19 -0.39 -0.37
C7 0.74 0.45 -1.11
C8 0.03 1.31 -2.13
C9 -1.35 1.50 -2.10
C10 -1.97 2.33 -3.04
C11 -1.21 2.95 -4.01
Cl12 -1.98 3.98 -5.18
C13 0.17 2.77 -4.06
C14 0.77 1.95 -3.12
O15 1.65 -1.25 0.66
C16 2.20 -2.31 1.46
H17 0.11 -1.45 5.82
H18 -0.61 0.10 5.35
H19 -1.64 -1.29 5.71
H20 -0.30 -3.13 1.18
H21 -1.59 -1.98 0.84
H22 1.49 -0.16 -1.61
H23 1.28 1.10 -0.42
H24 -1.93 1.00 -1.35
H25 -3.04 2.48 -3.02
H26 0.75 3.26 -4.83
H27 1.85 1.80 -3.16
H28 3.26 -2.11 1.49
H29 2.02 -3.27 0.98
H30 1.79 -2.30 2.46

C=C/C=C(\O)C(=O)CC(C)=O

9.14 eV higher:
atom x y z
C1 0.99 2.97 2.10
C2 -0.07 2.19 1.85
C3 0.04 0.80 1.32
C4 -1.00 0.05 1.00
O5 -2.17 0.10 1.48
C6 -0.84 -1.46 0.18
O7 -1.50 -2.10 0.03
C8 0.72 -1.83 -0.34
C9 0.90 -0.94 -1.65
C10 -0.12 -1.09 -2.84
O11 1.86 -0.11 -1.57
H12 1.88 2.72 1.66
H13 0.59 3.90 2.52
H14 -1.08 2.31 2.24
H15 1.00 0.62 0.71
H16 -2.61 -0.68 1.07
H17 0.61 -2.74 -0.59
H18 1.38 -1.53 0.30
H19 -1.10 -0.87 -2.53
H20 -0.02 -2.17 -3.22
H21 0.28 -0.55 -3.45

Relaxed:
atom x y z
C1 0.85 3.01 1.98
C2 -0.13 2.10 1.82
C3 0.08 0.85 1.14
C4 -0.89 -0.07 0.96
O5 -2.15 0.12 1.43
C6 -0.71 -1.34 0.23
O7 -1.68 -2.06 0.08
C8 0.64 -1.70 -0.35
C9 0.94 -0.90 -1.61
C10 0.01 -1.11 -2.78
O11 1.88 -0.14 -1.66
H12 1.84 2.83 1.59
H13 0.67 3.94 2.49
H14 -1.12 2.30 2.21
H15 1.06 0.64 0.73
H16 -2.65 -0.67 1.15
H17 0.59 -2.75 -0.60
H18 1.44 -1.51 0.36
H19 -1.01 -0.90 -2.49
H20 0.04 -2.16 -3.08
H21 0.31 -0.48 -3.61